Computed bond dissociation enthalpy by substituent (gas phase, 298.15 K, from a machine-learned potential, ±2 kJ/mol)

{"substituent": "cyano", "molecule": "CC(C#N)CBr", "product": "C[C](C#N)CBr + [H]", "bond_dissociation_enthalpy_kj_per_mol": 372}
{"substituent": "mercapto", "molecule": "CC(S)CBr", "product": "C[C](S)CBr + [H]", "bond_dissociation_enthalpy_kj_per_mol": 376}
{"substituent": "acetamido", "molecule": "CC(=O)NC(C)CBr", "product": "C[C](CBr)NC(C)=O + [H]", "bond_dissociation_enthalpy_kj_per_mol": 379}
{"substituent": "tert-butyl", "molecule": "CC(CBr)C(C)(C)C", "product": "C[C](CBr)C(C)(C)C + [H]", "bond_dissociation_enthalpy_kj_per_mol": 383}
{"substituent": "isopropyl", "molecule": "CC(C)C(C)CBr", "product": "C[C](CBr)C(C)C + [H]", "bond_dissociation_enthalpy_kj_per_mol": 386}
{"substituent": "benzyl", "molecule": "CC(CBr)Cc1ccccc1", "product": "C[C](CBr)Cc1ccccc1 + [H]", "bond_dissociation_enthalpy_kj_per_mol": 390}
{"substituent": "bromo", "molecule": "CC(Br)CBr", "product": "C[C](Br)CBr + [H]", "bond_dissociation_enthalpy_kj_per_mol": 397}
{"substituent": "H", "molecule": "CCCBr", "product": "C[CH]CBr + [H]", "bond_dissociation_enthalpy_kj_per_mol": 400}

{"substituent": "formyl", "molecule": "NC(C=O)C(=O)OC[N+](=O)[O-]", "product": "N[C](C=O)C(=O)OC[N+](=O)[O-] + [H]", "bond_dissociation_enthalpy_kj_per_mol": 287}
{"substituent": "vinyl", "molecule": "C=CC(N)C(=O)OC[N+](=O)[O-]", "product": "C=C[C](N)C(=O)OC[N+](=O)[O-] + [H]", "bond_dissociation_enthalpy_kj_per_mol": 290}
{"substituent": "cyano", "molecule": "N#CC(N)C(=O)OC[N+](=O)[O-]", "product": "N#C[C](N)C(=O)OC[N+](=O)[O-] + [H]", "bond_dissociation_enthalpy_kj_per_mol": 304}
{"substituent": "methoxycarbonyl", "molecule": "COC(=O)C(N)C(=O)OC[N+](=O)[O-]", "product": "COC(=O)[C](N)C(=O)OC[N+](=O)[O-] + [H]", "bond_dissociation_enthalpy_kj_per_mol": 312}
{"substituent": "carboxy", "molecule": "NC(C(=O)O)C(=O)OC[N+](=O)[O-]", "product": "N[C](C(=O)O)C(=O)OC[N+](=O)[O-] + [H]", "bond_dissociation_enthalpy_kj_per_mol": 315}
{"substituent": "methylthio", "molecule": "CSC(N)C(=O)OC[N+](=O)[O-]", "product": "CS[C](N)C(=O)OC[N+](=O)[O-] + [H]", "bond_dissociation_enthalpy_kj_per_mol": 319}
{"substituent": "aminomethyl", "molecule": "NCC(N)C(=O)OC[N+](=O)[O-]", "product": "NC[C](N)C(=O)OC[N+](=O)[O-] + [H]", "bond_dissociation_enthalpy_kj_per_mol": 322}
{"substituent": "ethyl", "molecule": "CCC(N)C(=O)OC[N+](=O)[O-]", "product": "CC[C](N)C(=O)OC[N+](=O)[O-] + [H]", "bond_dissociation_enthalpy_kj_per_mol": 326}

{"substituent": "acetamido", "molecule": "CC(=O)NCC(=O)OC(=O)CC(N)=O", "product": "[CH2]NC(C)=O + NC(=O)CC(=O)O[C]=O", "bond_dissociation_enthalpy_kj_per_mol": 355}
{"substituent": "trifluoromethoxy", "molecule": "NC(=O)CC(=O)OC(=O)COC(F)(F)F", "product": "NC(=O)CC(=O)O[C]=O + [CH2]OC(F)(F)F", "bond_dissociation_enthalpy_kj_per_mol": 363}
{"substituent": "acetoxy", "molecule": "CC(=O)OCC(=O)OC(=O)CC(N)=O", "product": "[CH2]OC(C)=O + NC(=O)CC(=O)O[C]=O", "bond_dissociation_enthalpy_kj_per_mol": 372}
{"substituent": "fluoromethyl", "molecule": "NC(=O)CC(=O)OC(=O)CCF", "product": "NC(=O)CC(=O)O[C]=O + [CH2]CF", "bond_dissociation_enthalpy_kj_per_mol": 378}
{"substituent": "H", "molecule": "CC(=O)OC(=O)CC(N)=O", "product": "[CH3] + NC(=O)CC(=O)O[C]=O", "bond_dissociation_enthalpy_kj_per_mol": 383}
{"substituent": "isopropyl", "molecule": "CC(C)CC(=O)OC(=O)CC(N)=O", "product": "[CH2]C(C)C + NC(=O)CC(=O)O[C]=O", "bond_dissociation_enthalpy_kj_per_mol": 384}